Enthalpies of homolysis, calculated (gas phase, 298.15 K, machine-learned potential, ±0.5 kcal/mol)

C=CCC(C)(O)C#N

| bond | radicals formed | enthalpy of homolysis (kcal/mol) |
| --- | --- | --- |
| C-C | allyl radical, [CH2]C=C + C[C](O)C#N | 64.3 |
| C-C | C=CC[C](O)C#N + methyl radical, [CH3] | 80.5 |
| C-O | C=CC[C](C)C#N + hydroxyl radical, [OH] | 87.1 |
| C-H | C=C[CH]C(C)(O)C#N + hydrogen atom, [H] | 90.2 |
| C-C | vinyl radical, [CH]=C + [CH2]C(C)(O)C#N | 103.8 |
| C-H | [CH2]C(O)(C#N)CC=C + hydrogen atom, [H] | 104.3 |
| C-H | C=[C]CC(C)(O)C#N + hydrogen atom, [H] | 109.1 |
| O-H | C=CCC(C)([O])C#N + hydrogen atom, [H] | 109.2 |
| C-H | [CH]=CCC(C)(O)C#N + hydrogen atom, [H] | 111.4 |
| C-C | C=CC[C](C)O + [C]#N | 113.3 |

CC#CC(O)(C#N)CS

| bond | radicals formed | enthalpy of homolysis (kcal/mol) |
| --- | --- | --- |
| C-C | CC#C[C](O)C#N + [CH2]S | 64.0 |
| C-O | CC#C[C](C#N)CS + hydroxyl radical, [OH] | 75.8 |
| C-S | [CH2]C(O)(C#N)C#CC + sulfanyl radical, [SH] | 78.7 |
| S-H | CC#CC(O)(C#N)C[S] + hydrogen atom, [H] | 88.4 |
| C-H | [CH2]C#CC(O)(C#N)CS + hydrogen atom, [H] | 92.1 |
| C-H | CC#CC(O)(C#N)[CH]S + hydrogen atom, [H] | 97.0 |
| C-C | CC#C[C](O)CS + [C]#N | 99.2 |
| C-C | [C]#CC + N#C[C](O)CS | 107.7 |
| O-H | CC#CC([O])(C#N)CS + hydrogen atom, [H] | 111.1 |
| C-C | methyl radical, [CH3] + [C]#CC(O)(C#N)CS | 128.1 |